Bond dissociation enthalpy by substituent (calculated, isolated molecules, 298.15 K, ±0.6 kcal/mol):

substituent,molecule,product,bond dissociation enthalpy (kcal/mol)
aminomethyl,NCc1cccc(NC(=O)Cc2ccccc2)c1,NCc1cccc(N[C]=O)c1 + [CH2]c1ccccc1,76.1
amino,Nc1cccc(NC(=O)Cc2ccccc2)c1,Nc1cccc(N[C]=O)c1 + [CH2]c1ccccc1,76.3
methyl,Cc1cccc(NC(=O)Cc2ccccc2)c1,Cc1cccc(N[C]=O)c1 + [CH2]c1ccccc1,76.4
ethyl,CCc1cccc(NC(=O)Cc2ccccc2)c1,CCc1cccc(N[C]=O)c1 + [CH2]c1ccccc1,76.4
H,O=C(Cc1ccccc1)Nc1ccccc1,O=[C]Nc1ccccc1 + [CH2]c1ccccc1,76.5
hydroxymethyl,O=C(Cc1ccccc1)Nc1cccc(CO)c1,O=[C]Nc1cccc(CO)c1 + [CH2]c1ccccc1,76.5
methoxy,COc1cccc(NC(=O)Cc2ccccc2)c1,COc1cccc(N[C]=O)c1 + [CH2]c1ccccc1,76.6
vinyl,C=Cc1cccc(NC(=O)Cc2ccccc2)c1,C=Cc1cccc(N[C]=O)c1 + [CH2]c1ccccc1,76.6
methylthio,CSc1cccc(NC(=O)Cc2ccccc2)c1,CSc1cccc(N[C]=O)c1 + [CH2]c1ccccc1,76.7
ethynyl,C#Cc1cccc(NC(=O)Cc2ccccc2)c1,C#Cc1cccc(N[C]=O)c1 + [CH2]c1ccccc1,76.8
hydroxy,O=C(Cc1ccccc1)Nc1cccc(O)c1,O=[C]Nc1cccc(O)c1 + [CH2]c1ccccc1,76.8
mercapto,O=C(Cc1ccccc1)Nc1cccc(S)c1,O=[C]Nc1cccc(S)c1 + [CH2]c1ccccc1,76.9
chloro,O=C(Cc1ccccc1)Nc1cccc(Cl)c1,O=[C]Nc1cccc(Cl)c1 + [CH2]c1ccccc1,77.0
fluoro,O=C(Cc1ccccc1)Nc1cccc(F)c1,O=[C]Nc1cccc(F)c1 + [CH2]c1ccccc1,77.0
bromo,O=C(Cc1ccccc1)Nc1cccc(Br)c1,O=[C]Nc1cccc(Br)c1 + [CH2]c1ccccc1,77.0
formyl,O=Cc1cccc(NC(=O)Cc2ccccc2)c1,O=[C]Nc1cccc(C=O)c1 + [CH2]c1ccccc1,77.1
cyano,N#Cc1cccc(NC(=O)Cc2ccccc2)c1,N#Cc1cccc(N[C]=O)c1 + [CH2]c1ccccc1,77.6

substituent,molecule,product,bond dissociation enthalpy (kcal/mol)
tert-butyl,CC(C)(C)c1ccc2c(C(C)(C)C)c[nH]c2c1,CC(C)(C)c1[c]c2[nH]cc(C(C)(C)C)c2cc1 + [H],112.0
ethyl,CCc1c[nH]c2cc(C(C)(C)C)ccc12,CCc1c[nH]c2[c]c(C(C)(C)C)ccc12 + [H],112.0
isopropyl,CC(C)c1c[nH]c2cc(C(C)(C)C)ccc12,CC(C)c1c[nH]c2[c]c(C(C)(C)C)ccc12 + [H],112.0
cyclopropyl,CC(C)(C)c1ccc2c(C3CC3)c[nH]c2c1,CC(C)(C)c1[c]c2[nH]cc(C3CC3)c2cc1 + [H],112.1
aminomethyl,CC(C)(C)c1ccc2c(CN)c[nH]c2c1,CC(C)(C)c1[c]c2[nH]cc(CN)c2cc1 + [H],112.1
methyl,Cc1c[nH]c2cc(C(C)(C)C)ccc12,Cc1c[nH]c2[c]c(C(C)(C)C)ccc12 + [H],112.1
dimethylamino,CN(C)c1c[nH]c2cc(C(C)(C)C)ccc12,CN(C)c1c[nH]c2[c]c(C(C)(C)C)ccc12 + [H],112.1
methylthio,CSc1c[nH]c2cc(C(C)(C)C)ccc12,CSc1c[nH]c2[c]c(C(C)(C)C)ccc12 + [H],112.1
amino,CC(C)(C)c1ccc2c(N)c[nH]c2c1,CC(C)(C)c1[c]c2[nH]cc(N)c2cc1 + [H],112.2
hydroxymethyl,CC(C)(C)c1ccc2c(CO)c[nH]c2c1,CC(C)(C)c1[c]c2[nH]cc(CO)c2cc1 + [H],112.2
H,CC(C)(C)c1ccc2cc[nH]c2c1,CC(C)(C)c1[c]c2[nH]ccc2cc1 + [H],112.2
vinyl,C=Cc1c[nH]c2cc(C(C)(C)C)ccc12,C=Cc1c[nH]c2[c]c(C(C)(C)C)ccc12 + [H],112.2
mercapto,CC(C)(C)c1ccc2c(S)c[nH]c2c1,CC(C)(C)c1[c]c2[nH]cc(S)c2cc1 + [H],112.2
hydroxy,CC(C)(C)c1ccc2c(O)c[nH]c2c1,CC(C)(C)c1[c]c2[nH]cc(O)c2cc1 + [H],112.3
methoxy,COc1c[nH]c2cc(C(C)(C)C)ccc12,COc1c[nH]c2[c]c(C(C)(C)C)ccc12 + [H],112.3
acetyl,CC(=O)c1c[nH]c2cc(C(C)(C)C)ccc12,CC(=O)c1c[nH]c2[c]c(C(C)(C)C)ccc12 + [H],112.3
carbamoyl,CC(C)(C)c1ccc2c(C(N)=O)c[nH]c2c1,CC(C)(C)c1[c]c2[nH]cc(C(N)=O)c2cc1 + [H],112.3
bromo,CC(C)(C)c1ccc2c(Br)c[nH]c2c1,CC(C)(C)c1[c]c2[nH]cc(Br)c2cc1 + [H],112.3
acetamido,CC(=O)Nc1c[nH]c2cc(C(C)(C)C)ccc12,CC(=O)Nc1c[nH]c2[c]c(C(C)(C)C)ccc12 + [H],112.4
formyl,CC(C)(C)c1ccc2c(C=O)c[nH]c2c1,CC(C)(C)c1[c]c2[nH]cc(C=O)c2cc1 + [H],112.4
methoxycarbonyl,COC(=O)c1c[nH]c2cc(C(C)(C)C)ccc12,COC(=O)c1c[nH]c2[c]c(C(C)(C)C)ccc12 + [H],112.4
ethynyl,C#Cc1c[nH]c2cc(C(C)(C)C)ccc12,C#Cc1c[nH]c2[c]c(C(C)(C)C)ccc12 + [H],112.4
acetoxy,CC(=O)Oc1c[nH]c2cc(C(C)(C)C)ccc12,CC(=O)Oc1c[nH]c2[c]c(C(C)(C)C)ccc12 + [H],112.4
chloro,CC(C)(C)c1ccc2c(Cl)c[nH]c2c1,CC(C)(C)c1[c]c2[nH]cc(Cl)c2cc1 + [H],112.4
fluoro,CC(C)(C)c1ccc2c(F)c[nH]c2c1,CC(C)(C)c1[c]c2[nH]cc(F)c2cc1 + [H],112.4
carboxy,CC(C)(C)c1ccc2c(C(=O)O)c[nH]c2c1,CC(C)(C)c1[c]c2[nH]cc(C(=O)O)c2cc1 + [H],112.4
methylsulfonyl,CC(C)(C)c1ccc2c(S(C)(=O)=O)c[nH]c2c1,CC(C)(C)c1[c]c2[nH]cc(S(C)(=O)=O)c2cc1 + [H],112.5
trifluoromethyl,CC(C)(C)c1ccc2c(C(F)(F)F)c[nH]c2c1,CC(C)(C)c1[c]c2[nH]cc(C(F)(F)F)c2cc1 + [H],112.5
cyano,CC(C)(C)c1ccc2c(C#N)c[nH]c2c1,CC(C)(C)c1[c]c2[nH]cc(C#N)c2cc1 + [H],112.7
nitro,CC(C)(C)c1ccc2c([N+](=O)[O-])c[nH]c2c1,CC(C)(C)c1[c]c2[nH]cc([N+](=O)[O-])c2cc1 + [H],112.7

substituent,molecule,product,bond dissociation enthalpy (kcal/mol)
hydroxymethyl,NC(=O)CC(N)CCO,NC(=O)[CH]C(N)CCO + [H],95.2
aminomethyl,NCCC(N)CC(N)=O,NCCC(N)[CH]C(N)=O + [H],95.7
tert-butyl,CC(C)(C)CC(N)CC(N)=O,CC(C)(C)CC(N)[CH]C(N)=O + [H],96.0
hydroxy,NC(=O)CC(N)CO,NC(=O)[CH]C(N)CO + [H],96.0
carbamoyl,NC(=O)CC(N)CC(N)=O,NC(=O)[CH]C(N)CC(N)=O + [H],96.0
phenyl,NC(=O)CC(N)Cc1ccccc1,NC(=O)[CH]C(N)Cc1ccccc1 + [H],96.1
H,CC(N)CC(N)=O,CC(N)[CH]C(N)=O + [H],96.1
amino,NCC(N)CC(N)=O,NCC(N)[CH]C(N)=O + [H],96.1
methoxy,COCC(N)CC(N)=O,COCC(N)[CH]C(N)=O + [H],96.2
mercapto,NC(=O)CC(N)CS,NC(=O)[CH]C(N)CS + [H],96.2
cyano,N#CCC(N)CC(N)=O,N#CCC(N)[CH]C(N)=O + [H],96.2
methyl,CCC(N)CC(N)=O,CCC(N)[CH]C(N)=O + [H],96.4
ethyl,CCCC(N)CC(N)=O,CCCC(N)[CH]C(N)=O + [H],96.4
acetyl,CC(=O)CC(N)CC(N)=O,CC(=O)CC(N)[CH]C(N)=O + [H],96.4
isopropyl,CC(C)CC(N)CC(N)=O,CC(C)CC(N)[CH]C(N)=O + [H],96.4
cyclopropyl,NC(=O)CC(N)CC1CC1,NC(=O)[CH]C(N)CC1CC1 + [H],96.4
ethynyl,C#CCC(N)CC(N)=O,C#CCC(N)[CH]C(N)=O + [H],96.5
methoxycarbonyl,COC(=O)CC(N)CC(N)=O,COC(=O)CC(N)[CH]C(N)=O + [H],96.5
carboxy,NC(=O)CC(N)CC(=O)O,NC(=O)[CH]C(N)CC(=O)O + [H],96.5
fluoro,NC(=O)CC(N)CF,NC(=O)[CH]C(N)CF + [H],96.5
chloro,NC(=O)CC(N)CCl,NC(=O)[CH]C(N)CCl + [H],96.6
benzyl,NC(=O)CC(N)CCc1ccccc1,NC(=O)[CH]C(N)CCc1ccccc1 + [H],96.7
acetoxy,CC(=O)OCC(N)CC(N)=O,CC(=O)OCC(N)[CH]C(N)=O + [H],96.8
bromo,NC(=O)CC(N)CBr,NC(=O)[CH]C(N)CBr + [H],96.8
nitro,NC(=O)CC(N)C[N+](=O)[O-],NC(=O)[CH]C(N)C[N+](=O)[O-] + [H],96.8
dimethylamino,CN(C)CC(N)CC(N)=O,CN(C)CC(N)[CH]C(N)=O + [H],97.0
trifluoromethyl,NC(=O)CC(N)CC(F)(F)F,NC(=O)[CH]C(N)CC(F)(F)F + [H],97.1
methylthio,CSCC(N)CC(N)=O,CSCC(N)[CH]C(N)=O + [H],97.1
methylsulfonyl,CS(=O)(=O)CC(N)CC(N)=O,CS(=O)(=O)CC(N)[CH]C(N)=O + [H],97.3
acetamido,CC(=O)NCC(N)CC(N)=O,CC(=O)NCC(N)[CH]C(N)=O + [H],97.4
formyl,NC(=O)CC(N)CC=O,NC(=O)[CH]C(N)CC=O + [H],97.4
vinyl,C=CCC(N)CC(N)=O,C=CCC(N)[CH]C(N)=O + [H],97.8